Calculated vibrations (gas phase, harmonic)

**N[C@H](C=O)/C=C\C(F)(F)F, C5H6F3NO**

Vibrational wavenumbers, cm⁻¹: 34, 58, 110, 124, 190, 235, 282, 324, 365, 396, 486, 519, 578, 608, 660, 750, 751, 814, 848, 875, 984, 1010, 1056, 1155, 1169, 1183, 1231, 1245, 1293, 1322, 1375, 1409, 1440, 1640, 1708, 1782, 2985, 3005, 3181, 3218, 3512, 3617
Zero-point energy: 296 kJ/mol
Entropy at 298.15 K (vibrations below 60 cm^-1 counted as 60): 415.4 J/(mol K)
Rotational constants (GHz): 2.647, 0.731, 0.676

**N[C@H]1O[C@@H](Oc2ncns2)SC[C@H]1C=O, C7H9N3O3S2**

Vibrational wavenumbers, cm⁻¹: 25, 41, 48, 77, 119, 154, 209, 234, 245, 247, 308, 327, 364, 387, 403, 467, 504, 555, 563, 626, 646, 650, 669, 737, 763, 772, 820, 829, 872, 879, 885, 924, 937, 1009, 1047, 1068, 1083, 1138, 1171, 1190, 1224, 1229, 1267, 1298, 1306, 1310, 1326, 1356, 1368, 1403, 1427, 1456, 1477, 1482, 1557, 1665, 1783, 2929, 3002, 3032, 3041, 3057, 3114, 3230, 3520, 3615
Zero-point energy: 457 kJ/mol
Entropy at 298.15 K (vibrations below 60 cm^-1 counted as 60): 493.7 J/(mol K)
Rotational constants (GHz): 1.224, 0.246, 0.236

**C=C[C@H]1NCO[C@]1(S)O[C@H](C=O)NC(=O)COC(F)(F)F, C10H13F3N2O5S**

Vibrational wavenumbers, cm⁻¹: 13, 20, 29, 41, 63, 66, 81, 93, 97, 118, 135, 155, 168, 187, 203, 209, 239, 273, 291, 323, 354, 367, 385, 414, 436, 440, 486, 492, 551, 570, 611, 623, 630, 646, 651, 682, 699, 717, 728, 763, 870, 898, 907, 914, 948, 958, 976, 997, 1007, 1017, 1023, 1037, 1057, 1064, 1106, 1110, 1120, 1144, 1165, 1204, 1206, 1223, 1260, 1266, 1273, 1282, 1312, 1315, 1325, 1354, 1365, 1382, 1400, 1407, 1415, 1460, 1481, 1498, 1537, 1571, 1697, 1750, 1782, 2683, 3020, 3029, 3053, 3062, 3081, 3141, 3151, 3154, 3166, 3248, 3484, 3597
Zero-point energy: 646 kJ/mol
Entropy at 298.15 K (vibrations below 60 cm^-1 counted as 60): 641.5 J/(mol K)
Rotational constants (GHz): 0.546, 0.125, 0.115